Computed reaction enthalpies from bond strengths (gas phase, 298.15 K, bond dissociation enthalpies in kJ/mol, machine-learned potential, ±2 kJ/mol):

O=C(O)c1cccnc1Br + hydrogen fluoride, F → O=C(O)c1cccnc1F + hydrogen bromide, Br; broken C-Br in O=C(O)c1cccnc1Br 303.9, F-H in hydrogen fluoride, F 570.3; formed C-F in O=C(O)c1cccnc1F 517.4, Br-H in hydrogen bromide, Br 364.7; ΔH 874.2 - 882.1 = -7.9 kJ/mol

CC(=O)Nc1ccc(Br)[nH]1 + hydrogen chloride, Cl → chloromethane, CCl + O=CNc1ccc(Br)[nH]1; broken C-C in CC(=O)Nc1ccc(Br)[nH]1 379.9, Cl-H in hydrogen chloride, Cl 431.1; formed C-Cl in chloromethane, CCl 349.7, C-H in O=CNc1ccc(Br)[nH]1 402.8; ΔH 811.0 - 752.5 = 58.5 kJ/mol

CC(C)c1ccc2cccc(C(N)=O)c2c1 + methane, C → methylamine, CN + CC(C)c1ccc2cccc(C=O)c2c1; broken N-C in CC(C)c1ccc2cccc(C(N)=O)c2c1 403.2, C-H in methane, C 438.0; formed N-C in methylamine, CN 352.4, C-H in CC(C)c1ccc2cccc(C=O)c2c1 377.1; ΔH 841.2 - 729.5 = 111.7 kJ/mol

CC(=O)NC=Cc1ccncc1 + hydrogen peroxide, OO → Oc1ccncc1 + CC(=O)NC=CO; broken C-C in CC(=O)NC=Cc1ccncc1 492.3, O-O in hydrogen peroxide, OO 209.5; formed C-O in Oc1ccncc1 470.1, C-O in CC(=O)NC=CO 469.3; ΔH 701.8 - 939.4 = -237.6 kJ/mol